**Effects of one substituent, computed (isolated molecules, 298.15 K, ±0.6 kcal/mol)**

Bond dissociation enthalpy

substituent: molecule; product; bond dissociation enthalpy (kcal/mol)
tert-butyl: C#CCOc1cccc(C(C)(C)C)c1; C#CCOc1cc[c]c(C(C)(C)C)c1 + [H]; 112.3
trifluoromethyl: C#CCOc1cccc(C(F)(F)F)c1; C#CCOc1cc[c]c(C(F)(F)F)c1 + [H]; 115.1
H: C#CCOc1ccccc1; C#CCOc1cc[c]cc1 + [H]; 113.6
nitro: C#CCOc1cccc([N+](=O)[O-])c1; C#CCOc1cc[c]c([N+](=O)[O-])c1 + [H]; 116.4
acetamido: C#CCOc1cccc(NC(C)=O)c1; C#CCOc1cc[c]c(NC(C)=O)c1 + [H]; 114.0
dimethylamino: C#CCOc1cccc(N(C)C)c1; C#CCOc1cc[c]c(N(C)C)c1 + [H]; 112.1
fluoro: C#CCOc1cccc(F)c1; C#CCOc1cc[c]c(F)c1 + [H]; 116.2
methyl: C#CCOc1cccc(C)c1; C#CCOc1cc[c]c(C)c1 + [H]; 113.5
chloro: C#CCOc1cccc(Cl)c1; C#CCOc1cc[c]c(Cl)c1 + [H]; 115.4
vinyl: C#CCOc1cccc(C=C)c1; C#CCOc1cc[c]c(C=C)c1 + [H]; 113.5
methoxycarbonyl: C#CCOc1cccc(C(=O)OC)c1; C#CCOc1cc[c]c(C(=O)OC)c1 + [H]; 114.6
carbamoyl: C#CCOc1cccc(C(N)=O)c1; C#CCOc1cc[c]c(C(N)=O)c1 + [H]; 111.9
cyclopropyl: C#CCOc1cccc(C2CC2)c1; C#CCOc1cc[c]c(C2CC2)c1 + [H]; 113.3
amino: C#CCOc1cccc(N)c1; C#CCOc1cc[c]c(N)c1 + [H]; 114.2
phenyl: C#CCOc1cccc(-c2ccccc2)c1; C#CCOc1cc[c]c(-c2ccccc2)c1 + [H]; 113.5
acetyl: C#CCOc1cccc(C(C)=O)c1; C#CCOc1cc[c]c(C(C)=O)c1 + [H]; 112.9
acetoxy: C#CCOc1cccc(OC(C)=O)c1; C#CCOc1cc[c]c(OC(C)=O)c1 + [H]; 115.0
bromo: C#CCOc1cccc(Br)c1; C#CCOc1cc[c]c(Br)c1 + [H]; 115.0
formyl: C#CCOc1cccc(C=O)c1; C#CCOc1cc[c]c(C=O)c1 + [H]; 114.4
methylsulfonyl: C#CCOc1cccc(S(C)(=O)=O)c1; C#CCOc1cc[c]c(S(C)(=O)=O)c1 + [H]; 115.5

H: CC(C)C(C)C(=O)O; CC(C)C(C)C([O])=O + [H]; 109.0
ethyl: CCCC(C(=O)O)C(C)C; CCCC(C([O])=O)C(C)C + [H]; 108.8
bromo: CC(C)C(CBr)C(=O)O; CC(C)C(CBr)C([O])=O + [H]; 110.1
2-oxopropyl: CC(=O)CCC(C(=O)O)C(C)C; CC(=O)CCC(C([O])=O)C(C)C + [H]; 108.5
aminomethyl: CC(C)C(CCN)C(=O)O; CC(C)C(CCN)C([O])=O + [H]; 109.1
dimethylamino: CC(C)C(CN(C)C)C(=O)O; CC(C)C(CN(C)C)C([O])=O + [H]; 105.3

Proton affinity

substituent: molecule; product; proton affinity (kcal/mol)
methoxycarbonyl: COC(=O)CNC(=O)c1cccc(C)c1; COC(=O)CNC(=[OH+])c1cccc(C)c1; 221.6
tert-butyl: Cc1cccc(C(=O)NCC(C)(C)C)c1; Cc1cccc(C(=[OH+])NCC(C)(C)C)c1; 222.1
carbamoyl: Cc1cccc(C(=O)NCC(N)=O)c1; Cc1cccc(C(=[OH+])NCC(N)=O)c1; 221.2
phenyl: Cc1cccc(C(=O)NCc2ccccc2)c1; Cc1cccc(C(=[OH+])NCc2ccccc2)c1; 222.1
carboxy: Cc1cccc(C(=O)NCC(=O)O)c1; Cc1cccc(C(=[OH+])NCC(=O)O)c1; 217.9
cyclopropyl: Cc1cccc(C(=O)NCC2CC2)c1; Cc1cccc(C(=[OH+])NCC2CC2)c1; 222.4
hydroxymethyl: Cc1cccc(C(=O)NCCO)c1; Cc1cccc(C(=[OH+])NCCO)c1; 225.5
methylthio: CSCNC(=O)c1cccc(C)c1; CSCNC(=[OH+])c1cccc(C)c1; 219.7
ethyl: CCCNC(=O)c1cccc(C)c1; CCCNC(=[OH+])c1cccc(C)c1; 221.3
chloro: Cc1cccc(C(=O)NCCl)c1; Cc1cccc(C(=[OH+])NCCl)c1; 211.8
methyl: CCNC(=O)c1cccc(C)c1; CCNC(=[OH+])c1cccc(C)c1; 220.6
ethynyl: C#CCNC(=O)c1cccc(C)c1; C#CCNC(=[OH+])c1cccc(C)c1; 217.1
vinyl: C=CCNC(=O)c1cccc(C)c1; C=CCNC(=[OH+])c1cccc(C)c1; 220.1
formyl: Cc1cccc(C(=O)NCC=O)c1; Cc1cccc(C(=[OH+])NCC=O)c1; 217.3
acetoxy: CC(=O)OCNC(=O)c1cccc(C)c1; CC(=O)OCNC(=[OH+])c1cccc(C)c1; 222.1
hydroxy: Cc1cccc(C(=O)NCO)c1; Cc1cccc(C(=[OH+])NCO)c1; 213.2
fluoro: Cc1cccc(C(=O)NCF)c1; Cc1cccc(C(=[OH+])NCF)c1; 210.7
methylsulfonyl: Cc1cccc(C(=O)NCS(C)(=O)=O)c1; Cc1cccc(C(=[OH+])NCS(C)(=O)=O)c1; 215.3
acetyl: CC(=O)CNC(=O)c1cccc(C)c1; CC(=O)CNC(=[OH+])c1cccc(C)c1; 220.3
cyano: Cc1cccc(C(=O)NCC#N)c1; Cc1cccc(C(=[OH+])NCC#N)c1; 208.9